Calculated bond dissociation enthalpy by substituent (gas phase, 298.15 K, from a machine-learned potential, ±2 kJ/mol)

substituent: molecule, product, bond dissociation enthalpy (kJ/mol)
carboxy: CC(CC(=O)O)OC(=O)CS, CC([O])CC(=O)O + O=[C]CS, 420.8
fluoromethyl: CC(CCF)OC(=O)CS, CC([O])CCF + O=[C]CS, 417.5
ethyl: CCCC(C)OC(=O)CS, CCCC(C)[O] + O=[C]CS, 421.4
H: CC(C)OC(=O)CS, CC(C)[O] + O=[C]CS, 421.3
acetoxy: CC(=O)OCC(C)OC(=O)CS, CC(=O)OCC(C)[O] + O=[C]CS, 426.4
cyanomethyl: CC(CCC#N)OC(=O)CS, CC([O])CCC#N + O=[C]CS, 418.6
4-fluorophenyl: CC(Cc1ccc(F)cc1)OC(=O)CS, CC([O])Cc1ccc(F)cc1 + O=[C]CS, 423.3